Calculated bond dissociation enthalpies (gas phase, 298.15 K, ±2 kJ/mol)

CS(=O)(=O)CC=NCBr:

bond	radicals formed	bond dissociation enthalpy (kJ/mol)
C-Br	[CH2]N=CCS(C)(=O)=O + [Br] (bromine atom)	238.6
C-S	C[S](=O)=O + [CH2]C=NCBr	252.4
C-S	[CH3] (methyl radical) + O=[S](=O)CC=NCBr	310.5
C-N	CS(=O)(=O)CC=[N] + [CH2]Br	316.3
C-H	CS(=O)(=O)CC=N[CH]Br + [H] (hydrogen atom)	360.8
C-H	CS(=O)(=O)[CH]C=NCBr + [H] (hydrogen atom)	381.6
C-C	[CH2]S(C)(=O)=O + [CH]=NCBr	396.9
C-H	CS(=O)(=O)C[C]=NCBr + [H] (hydrogen atom)	421.1
C-H	[CH2]S(=O)(=O)CC=NCBr + [H] (hydrogen atom)	438.1

CS(=O)(=O)CC=NCC#N:

bond	radicals formed	bond dissociation enthalpy (kJ/mol)
C-S	C[S](=O)=O + [CH2]C=NCC#N	253.8
C-N	CS(=O)(=O)CC=[N] + [CH2]C#N	277.2
C-S	[CH3] (methyl radical) + N#CCN=CC[S](=O)=O	309.5
C-H	CS(=O)(=O)CC=N[CH]C#N + [H] (hydrogen atom)	348.3
C-H	CS(=O)(=O)[CH]C=NCC#N + [H] (hydrogen atom)	391.9
C-C	[CH2]S(C)(=O)=O + [CH]=NCC#N	393.8
C-H	CS(=O)(=O)C[C]=NCC#N + [H] (hydrogen atom)	416.5
C-C	[CH2]N=CCS(C)(=O)=O + [C]#N	435.5
C-H	[CH2]S(=O)(=O)CC=NCC#N + [H] (hydrogen atom)	438.2

CS(=O)(=O)CC=NCCN:

bond	radicals formed	bond dissociation enthalpy (kJ/mol)
C-S	C[S](=O)=O + [CH2]C=NCCN	259.3
C-C	[CH2]N=CCS(C)(=O)=O + [CH2]N	302.8
C-S	[CH3] (methyl radical) + NCCN=CC[S](=O)=O	307.3
C-N	CS(=O)(=O)CC=[N] + [CH2]CN	333.7
C-H	CS(=O)(=O)CC=N[CH]CN + [H] (hydrogen atom)	366.4
C-N	[CH2]CN=CCS(C)(=O)=O + [NH2] (amino radical)	368.9
C-H	CS(=O)(=O)CC=NC[CH]N + [H] (hydrogen atom)	385.7
C-H	CS(=O)(=O)[CH]C=NCCN + [H] (hydrogen atom)	392.8
C-C	[CH2]S(C)(=O)=O + [CH]=NCCN	396.0
C-H	CS(=O)(=O)C[C]=NCCN + [H] (hydrogen atom)	412.2
N-H	CS(=O)(=O)CC=NCC[NH] + [H] (hydrogen atom)	425.0
C-H	[CH2]S(=O)(=O)CC=NCCN + [H] (hydrogen atom)	437.1

CS(=O)(=O)CC=NCCO:

bond	radicals formed	bond dissociation enthalpy (kJ/mol)
C-S	C[S](=O)=O + [CH2]C=NCCO	259.3
C-S	[CH3] (methyl radical) + O=[S](=O)CC=NCCO	308.0
C-C	[CH2]N=CCS(C)(=O)=O + [CH2]O	323.5
C-N	CS(=O)(=O)CC=[N] + [CH2]CO	336.2
C-H	CS(=O)(=O)CC=N[CH]CO + [H] (hydrogen atom)	365.0
C-H	CS(=O)(=O)[CH]C=NCCO + [H] (hydrogen atom)	394.5
C-C	[CH2]S(C)(=O)=O + [CH]=NCCO	397.3
C-H	CS(=O)(=O)CC=NC[CH]O + [H] (hydrogen atom)	400.4
C-O	[CH2]CN=CCS(C)(=O)=O + [OH] (hydroxyl radical)	407.5
C-H	CS(=O)(=O)C[C]=NCCO + [H] (hydrogen atom)	410.7
C-H	[CH2]S(=O)(=O)CC=NCCO + [H] (hydrogen atom)	441.1
O-H	CS(=O)(=O)CC=NCC[O] + [H] (hydrogen atom)	447.7

CS(=O)(=O)CC=NCCc1ccccc1:

bond	radicals formed	bond dissociation enthalpy (kJ/mol)
C-S	C[S](=O)=O + [CH2]C=NCCc1ccccc1	263.0
C-C	[CH2]N=CCS(C)(=O)=O + [CH2]c1ccccc1 (benzyl radical)	285.2
C-S	[CH3] (methyl radical) + O=[S](=O)CC=NCCc1ccccc1	308.9
C-N	CS(=O)(=O)CC=[N] + [CH2]Cc1ccccc1	337.0
C-H	CS(=O)(=O)CC=N[CH]Cc1ccccc1 + [H] (hydrogen atom)	365.9
C-H	CS(=O)(=O)CC=NC[CH]c1ccccc1 + [H] (hydrogen atom)	375.8
C-H	CS(=O)(=O)[CH]C=NCCc1ccccc1 + [H] (hydrogen atom)	390.8
C-C	[CH2]S(C)(=O)=O + [CH]=NCCc1ccccc1	400.7
C-H	CS(=O)(=O)C[C]=NCCc1ccccc1 + [H] (hydrogen atom)	413.7
C-H	[CH2]S(=O)(=O)CC=NCCc1ccccc1 + [H] (hydrogen atom)	437.8
C-C	[CH2]CN=CCS(C)(=O)=O + [c]1ccccc1 (phenyl radical)	443.0
C-H	CS(=O)(=O)CC=NCCc1c[c]ccc1 + [H] (hydrogen atom)	471.2
C-H	CS(=O)(=O)CC=NCCc1[c]cccc1 + [H] (hydrogen atom)	471.5
C-H	CS(=O)(=O)CC=NCCc1cc[c]cc1 + [H] (hydrogen atom)	473.3

CS(=O)(=O)CC=NCCl:

bond	radicals formed	bond dissociation enthalpy (kJ/mol)
C-S	C[S](=O)=O + [CH2]C=NCCl	242.6
C-Cl	[CH2]N=CCS(C)(=O)=O + [Cl] (chlorine atom)	295.5
C-S	[CH3] (methyl radical) + O=[S](=O)CC=NCCl	309.8
C-N	CS(=O)(=O)CC=[N] + [CH2]Cl	310.8
C-H	CS(=O)(=O)CC=N[CH]Cl + [H] (hydrogen atom)	364.4
C-H	CS(=O)(=O)[CH]C=NCCl + [H] (hydrogen atom)	391.4
C-C	[CH2]S(C)(=O)=O + [CH]=NCCl	395.4
C-H	CS(=O)(=O)C[C]=NCCl + [H] (hydrogen atom)	416.6
C-H	[CH2]S(=O)(=O)CC=NCCl + [H] (hydrogen atom)	437.9

CS(=O)(=O)CC=NCF:

bond	radicals formed	bond dissociation enthalpy (kJ/mol)
C-S	C[S](=O)=O + [CH2]C=NCF	251.5
C-S	[CH3] (methyl radical) + O=[S](=O)CC=NCF	305.8
C-N	CS(=O)(=O)CC=[N] + [CH2]F	342.8
C-H	CS(=O)(=O)CC=N[CH]F + [H] (hydrogen atom)	353.1
C-H	CS(=O)(=O)[CH]C=NCF + [H] (hydrogen atom)	388.6
C-C	[CH2]S(C)(=O)=O + [CH]=NCF	398.1
C-H	CS(=O)(=O)C[C]=NCF + [H] (hydrogen atom)	422.1
C-F	[CH2]N=CCS(C)(=O)=O + [F] (fluorine atom)	431.4
C-H	[CH2]S(=O)(=O)CC=NCF + [H] (hydrogen atom)	437.4

CS(=O)(=O)CC=NCS(C)(=O)=O:

bond	radicals formed	bond dissociation enthalpy (kJ/mol)
C-S	[CH2]N=CCS(C)(=O)=O + C[S](=O)=O	249.6
C-S	C[S](=O)=O + [CH2]C=NCS(C)(=O)=O	256.0
C-S	CS(=O)(=O)CC=NC[S](=O)=O + [CH3] (methyl radical)	307.4
C-S	[CH3] (methyl radical) + CS(=O)(=O)CN=CC[S](=O)=O	313.4
C-N	CS(=O)(=O)CC=[N] + [CH2]S(C)(=O)=O	335.3
C-H	CS(=O)(=O)[CH]N=CCS(C)(=O)=O + [H] (hydrogen atom)	385.9
C-H	CS(=O)(=O)[CH]C=NCS(C)(=O)=O + [H] (hydrogen atom)	399.6
C-C	[CH2]S(C)(=O)=O + [CH]=NCS(C)(=O)=O	404.1
C-H	CS(=O)(=O)C[C]=NCS(C)(=O)=O + [H] (hydrogen atom)	413.8
C-H	[CH2]S(=O)(=O)CC=NCS(C)(=O)=O + [H] (hydrogen atom)	437.2
C-H	[CH2]S(=O)(=O)CN=CCS(C)(=O)=O + [H] (hydrogen atom)	438.3